Calculated proton affinities (isolated molecules, 298.15 K, ±0.5 kcal/mol)

C=CC=CC(C=O)CO:

ion formed	atom	proton affinity (kcal/mol)
C=CC=CC(C=[OH+])CO	O	200.9
C=CC=CC(C=O)C[OH2+]	O	200.8

CC1CCCO1:

ion formed	atom	proton affinity (kcal/mol)
CC1CCC[OH+]1	O	201.0

CON1CCC(S)C1:

ion formed	atom	proton affinity (kcal/mol)
CO[NH+]1CCC(S)C1	N	221.3
C[OH+]N1CCC(S)C1	O	202.5
CON1CCC([SH2+])C1	S	199.7

CSN1CC1C1CC1:

ion formed	atom	proton affinity (kcal/mol)
CS[NH+]1CC1C1CC1	N	222.6
C[SH+]N1CC1C1CC1	S	203.8